**Computed bond dissociation enthalpy by substituent (gas phase, 298.15 K, ±0.5 kcal/mol)**

substituent: molecule; product; bond dissociation enthalpy (kcal/mol)
acetamido: CC(=O)NCC(N)CN(C)C; CC(=O)NCC([NH])CN(C)C + [H]; 99.9
methylsulfonyl: CN(C)CC(N)CS(C)(=O)=O; CN(C)CC([NH])CS(C)(=O)=O + [H]; 98.7
ethyl: CCCC(N)CN(C)C; CCCC([NH])CN(C)C + [H]; 100.5
nitro: CN(C)CC(N)C[N+](=O)[O-]; CN(C)CC([NH])C[N+](=O)[O-] + [H]; 100.9
acetoxy: CC(=O)OCC(N)CN(C)C; CC(=O)OCC([NH])CN(C)C + [H]; 101.2

chloro: C=CCC#CCCl; [C]#CCC=C + [CH2]Cl; 120.3
formyl: C=CCC#CCC=O; [C]#CCC=C + [CH2]C=O; 116.5
mercapto: C=CCC#CCS; [C]#CCC=C + [CH2]S; 116.8
acetyl: C=CCC#CCC(C)=O; [C]#CCC=C + [CH2]C(C)=O; 118.2
nitro: C=CCC#CC[N+](=O)[O-]; [C]#CCC=C + [CH2][N+](=O)[O-]; 121.7